Geometry and vibrations of CC(C)[C@@H]1C(=O)NC(=O)[C@@H]1B(O)O, C7H12BNO4 (computed, gas phase, Å, at the energy minimum):

Frequencies (harmonic, cm-1): 48, 73, 78, 140, 154, 184, 196, 238, 265, 279, 313, 355, 377, 410, 429, 471, 546, 564, 614, 628, 649, 672, 741, 759, 775, 795, 864, 888, 938, 959, 972, 981, 1040, 1084, 1110, 1122, 1153, 1176, 1213, 1228, 1238, 1275, 1310, 1365, 1374, 1383, 1388, 1399, 1416, 1430, 1452, 1493, 1503, 1515, 1517, 1772, 1827, 3003, 3025, 3039, 3077, 3092, 3096, 3111, 3115, 3129, 3622, 3669, 3842
Zero-point energy: 532.1 kJ/mol
Entropy at 298.15 K (vibrations below 60 cm^-1 counted as 60): 464.6 J/(mol K)
Rotational constants (GHz): 1.080, 0.737, 0.519

25
CC(C)[C@@H]1C(=O)NC(=O)[C@@H]1B(O)O
C -1.613 -0.894 -1.961
C 1.372 0.376 0.266
H 2.417 0.340 -0.070
C -1.721 0.031 0.369
H 1.481 1.930 2.306
N 0.953 -1.641 1.354
H -1.717 -1.924 -1.624
H -1.061 -0.903 -2.901
H -1.893 -0.966 0.779
H -2.607 -0.494 -2.158
H -2.695 0.477 0.172
C 0.520 -1.864 0.050
H -0.809 0.973 -1.317
B 1.081 1.933 0.424
C 0.538 -0.523 -0.671
H 0.933 -2.354 2.065
O 1.224 2.559 1.614
H 1.022 -0.660 -1.637
O 1.741 0.067 2.667
O 0.756 2.650 -0.686
O 0.163 -2.937 -0.365
C 1.391 -0.361 1.585
H 0.669 3.585 -0.483
H -1.238 0.635 1.140
C -0.907 -0.036 -0.919